Enthalpies of isomers, calculated (gas phase, 298.15 K):

C9H11NO2S3 (±1 kJ/mol):

isomer	relative enthalpy (kJ/mol)
CS[C@H]1Sc2ccsc2[C@@H]1OC/C=N\O	0
CS[C@H]1Sc2ccsc2[C@H]1OC/C=N\O	4
CS[C@H]1Sc2ccsc2[C@@H]1OC/C=N/O	1
CS[C@H]1Sc2ccsc2[C@H]1OC/C=N/O	4

C7H11N3O3S (±3 kJ/mol):

isomer	relative enthalpy (kJ/mol)
CS(=O)(=O)CCOc1nccnc1N	0
CS(=O)(=O)[C@H]1CC[C@@H]1Oc1nnc[nH]1	134

C3H9BN2O4S2 (±0.9 kJ/mol):

isomer	relative enthalpy (kJ/mol)
NS(=O)(=O)[C@H]1N[C@H](B(O)O)CS1	19
NS(=O)(=O)[C@H]1N[C@@H](B(O)O)CS1	0

C8H8F2N4O3S (±1.2 kJ/mol):

isomer	relative enthalpy (kJ/mol)
O=C(O/C=C\CC/C=N/O)C(F)(F)c1nnns1	0
O=C(O/C=C/CC/C=N\O)C(F)(F)c1nnns1	10
O=C(O/C=C/CC/C=N/O)C(F)(F)c1nnns1	14
O=C(O/C=C\CC/C=N\O)C(F)(F)c1nnns1	2

C4H5BrO5 (±1.9 kJ/mol):

isomer	relative enthalpy (kJ/mol)
O=C(O)COC(=O)[C@H](O)Br	3
O=C(O)COC(=O)OCBr	0
O=C(O)[C@H](O)C(=O)OCBr	20

C6H9OPS (±1.7 kJ/mol):

isomer	relative enthalpy (kJ/mol)
CP(C)c1ccc(O)s1	0
COC[P@H]c1cccs1	83
CP(C)c1ccc(S)o1	33
CP(C)c1coc(S)c1	41